Deprotonation enthalpies (computed, isolated molecules, 298.15 K, ±0.4 kcal/mol)

NCC1COOO1

| ion formed | atom | deprotonation enthalpy (kcal/mol) |
| --- | --- | --- |
| [NH-]CC1COOO1 | N | 383.1 |

O=C(O)CC1COOO1

| ion formed | atom | deprotonation enthalpy (kcal/mol) |
| --- | --- | --- |
| O=C([O-])CC1COOO1 | O | 332.5 |
| O=C(O)[CH-]C1COOO1 | C | 350.3 |

OC1COOO1

| ion formed | atom | deprotonation enthalpy (kcal/mol) |
| --- | --- | --- |
| [O-]C1COOO1 | O | 351.5 |

OCC1COOO1

| ion formed | atom | deprotonation enthalpy (kcal/mol) |
| --- | --- | --- |
| [O-]CC1COOO1 | O | 364.2 |